**Computed enthalpies of homolysis (isolated molecules, 298.15 K, ±2 kJ/mol)**

COC(=O)CC=CC(=O)CC(=O)O

bond: radicals formed, enthalpy of homolysis (kJ/mol)
O-H: COC(=O)CC=CC(=O)CC([O])=O + [H], 463
C-O: COC(=O)CC=CC(=O)C[C]=O + [OH], 460
C-H: COC(=O)C[C]=CC(=O)CC(=O)O + [H], 459
C-H: COC(=O)CC=[C]C(=O)CC(=O)O + [H], 455
C-O: C[O] + O=[C]CC=CC(=O)CC(=O)O, 424
C-H: [CH2]OC(=O)CC=CC(=O)CC(=O)O + [H], 422
C-C: [CH]=CCC(=O)OC + O=[C]CC(=O)O, 412
C-C: [CH2]C(=O)OC + [CH]=CC(=O)CC(=O)O, 410
C-H: COC(=O)CC=CC(=O)[CH]C(=O)O + [H], 383
C-O: [CH3] + [O]C(=O)CC=CC(=O)CC(=O)O, 376
C-C: [CH2]C(=O)C=CCC(=O)OC + O=[C]O, 358
C-H: COC(=O)[CH]C=CC(=O)CC(=O)O + [H], 343
C-C: COC(=O)CC=C[C]=O + [CH2]C(=O)O, 329
C-C: CO[C]=O + [CH2]C=CC(=O)CC(=O)O, 318

CC(=O)N1CCOC(C#N)C1

C-C: CC(=O)N1C[CH]OCC1 + [C]#N, 482
C-H: [CH2]C(=O)N1CCOC(C#N)C1 + [H], 417
C-H: CC(=O)N1C[CH]OC(C#N)C1 + [H], 414
C-H: CC(=O)N1[CH]COC(C#N)C1 + [H], 393
C-H: CC(=O)N1[CH]C(C#N)OCC1 + [H], 391
C-N: C[C]=O + N#CC1C[N]CCO1, 383
C-H: CC(=O)N1CCO[C](C#N)C1 + [H], 376
C-C: [CH3] + N#CC1CN([C]=O)CCO1, 367

O=C(O)c1coc(O)n1

C-H: O=C(O)c1[c]oc(O)n1 + [H], 517
C-O: O=C(O)c1co[c]n1 + [OH], 513
C-C: O=[C]O + Oc1n[c]co1, 466
O-H: [O]C(=O)c1coc(O)n1 + [H], 463
C-O: O=[C]c1coc(O)n1 + [OH], 458
O-H: [O]c1nc(C(=O)O)co1 + [H], 335

CSc1ccc2cccc(CO)c2c1

C-H: CSc1[c]cc2cccc(CO)c2c1 + [H], 474
C-H: CSc1ccc2[c]ccc(CO)c2c1 + [H], 473
C-H: CSc1ccc2c[c]cc(CO)c2c1 + [H], 473
C-H: CSc1c[c]c2cccc(CO)c2c1 + [H], 473
C-H: CSc1ccc2cc[c]c(CO)c2c1 + [H], 471
C-H: CSc1[c]c2c(CO)cccc2cc1 + [H], 471
O-H: CSc1ccc2cccc(C[O])c2c1 + [H], 445
C-C: CSc1ccc2ccc[c]c2c1 + [CH2]O, 418
C-H: [CH2]Sc1ccc2cccc(CO)c2c1 + [H], 395
C-S: C[S] + OCc1cccc2cc[c]cc12, 367
C-H: CSc1ccc2cccc([CH]O)c2c1 + [H], 353
C-O: [CH2]c1cccc2ccc(SC)cc12 + [OH], 339
C-S: [CH3] + OCc1cccc2ccc([S])cc12, 284